## Geometry and vibrations, computed (gas phase, Å, at the energy minimum)

### COC(=O)/C=C(\O)CC=O, C6H8O4

18
COC(=O)/C=C(\O)CC=O
C -1.4715 3.3174 -0.2215
O -1.4768 1.9551 0.2234
C -0.3485 1.2841 -0.0114
O 0.6193 1.7990 -0.5616
C -0.3928 -0.0910 0.4441
C 0.6857 -0.8893 0.2707
O 1.8146 -0.4901 -0.3151
C 0.7262 -2.3220 0.6861
C 0.7809 -3.2406 -0.5175
O 0.1163 -4.2410 -0.6099
H -2.4522 3.7041 0.0277
H -1.2996 3.3629 -1.2932
H -0.6942 3.8780 0.2900
H -1.2844 -0.4662 0.9162
H 1.6798 0.4529 -0.5679
H 1.6459 -2.4824 1.2552
H -0.1294 -2.5904 1.2986
H 1.4807 -2.9405 -1.3139

Vibrational wavenumbers, cm⁻¹: 37, 70, 90, 118, 154, 176, 204, 274, 332, 358, 414, 463, 564, 675, 754, 758, 809, 820, 888, 942, 968, 1036, 1058, 1076, 1170, 1186, 1210, 1225, 1284, 1310, 1413, 1432, 1450, 1458, 1493, 1498, 1508, 1690, 1714, 1783, 2969, 3046, 3069, 3148, 3152, 3185, 3248, 3355
Zero-point energy: 365.1 kJ/mol
Entropy at 298.15 K (vibrations below 60 cm^-1 counted as 60): 425.5 J/(mol K)
Rotational constants (GHz): 3.628, 0.566, 0.521

### O=C(Nc1cccc(OCCB(O)O)c1[N+](=O)[O-])c1cnncn1, C12H12BN5O6

36
O=C(Nc1cccc(OCCB(O)O)c1[N+](=O)[O-])c1cnncn1
O 1.6676 -2.9305 2.7700
C 1.5823 -1.7343 2.9708
N 1.1807 -0.7822 2.0904
C 0.7911 -0.9785 0.7627
C 1.1128 -2.1367 0.0526
C 0.7169 -2.2511 -1.2698
C 0.0127 -1.2465 -1.9229
C -0.3322 -0.0907 -1.2271
O -0.9786 0.9600 -1.7574
C -1.4160 0.8496 -3.1152
C -2.1438 2.1237 -3.4625
B -2.7442 2.1359 -4.9152
O -3.4009 3.2600 -5.3218
O -2.5799 1.0212 -5.6917
C 0.0464 0.0149 0.1174
N -0.3794 1.1949 0.8658
O -1.5579 1.4912 0.8428
O 0.4847 1.8032 1.4990
C 1.9370 -1.1620 4.3181
C 2.3398 -2.0089 5.3512
N 2.6585 -1.5327 6.5485
N 2.5865 -0.2154 6.7458
C 2.1983 0.5526 5.7337
N 1.8619 0.1443 4.5056
H 1.1894 0.1690 2.4401
H 1.6577 -2.9236 0.5432
H 0.9757 -3.1469 -1.8158
H -0.2595 -1.3627 -2.9590
H -2.0698 -0.0194 -3.2103
H -0.5504 0.6988 -3.7636
H -1.4703 2.9757 -3.3461
H -2.9502 2.2879 -2.7441
H -3.7608 3.2351 -6.2088
H -2.9618 1.0683 -6.5692
H 2.4032 -3.0767 5.2073
H 2.1526 1.6127 5.9357

Vibrational wavenumbers, cm⁻¹: 15, 19, 30, 36, 42, 64, 72, 84, 98, 122, 130, 140, 158, 181, 206, 242, 246, 270, 298, 318, 360, 386, 418, 432, 448, 450, 458, 478, 500, 531, 576, 599, 600, 614, 660, 672, 714, 725, 750, 758, 775, 787, 794, 806, 822, 824, 862, 891, 922, 948, 955, 974, 990, 994, 1007, 1007, 1031, 1065, 1093, 1101, 1111, 1127, 1159, 1174, 1208, 1223, 1229, 1258, 1302, 1315, 1324, 1328, 1334, 1342, 1383, 1393, 1406, 1438, 1463, 1471, 1477, 1513, 1526, 1560, 1569, 1601, 1613, 1640, 1658, 1757, 3031, 3048, 3073, 3096, 3198, 3215, 3226, 3236, 3261, 3508, 3868, 3877
Zero-point energy: 682.4 kJ/mol
Entropy at 298.15 K (vibrations below 60 cm^-1 counted as 60): 651.2 J/(mol K)
Rotational constants (GHz): 0.712, 0.086, 0.077

### C=CN1C[C@@H](S(C)(=O)=O)[C@H]2CCO[C@@]21C(=O)OC, C11H17NO5S

35
C=CN1C[C@@H](S(C)(=O)=O)[C@H]2CCO[C@@]21C(=O)OC
C 1.5348 -2.5032 2.5358
C 0.8864 -1.3360 2.4587
N 0.9727 -0.4305 1.4136
C 1.5733 -0.8552 0.1439
C 1.2912 0.3042 -0.8639
S 0.4415 -0.2628 -2.3267
C 0.5961 1.1200 -3.4153
O 1.2012 -1.3500 -2.8715
O -0.9556 -0.4358 -2.0475
C 0.5625 1.3070 0.0189
C -0.4543 2.4091 -0.1926
C -0.8600 2.6191 1.2959
O -0.4319 1.4488 2.0536
C -0.0996 0.4707 1.1026
C -1.4220 -0.2368 0.7071
O -2.4658 0.3474 0.5732
O -1.2678 -1.5512 0.5757
C -2.4388 -2.2439 0.1230
H 2.1618 -2.8738 1.7388
H 1.4447 -3.1005 3.4282
H 0.2658 -0.9873 3.2740
H 1.1351 -1.7949 -0.2056
H 2.6436 -1.0084 0.2716
H 2.2246 0.7091 -1.2535
H 1.6462 1.3057 -3.6219
H 0.0770 0.8307 -4.3261
H 0.1143 1.9848 -2.9666
H 1.3734 1.7622 0.5942
H -1.3077 2.0861 -0.7834
H -0.0304 3.3178 -0.6153
H -1.9348 2.7294 1.4024
H -0.3485 3.4725 1.7369
H -3.2662 -2.0642 0.8037
H -2.6966 -1.8976 -0.8738
H -2.1661 -3.2926 0.1123

Vibrational wavenumbers, cm⁻¹: 31, 87, 88, 95, 102, 135, 152, 160, 175, 189, 202, 205, 212, 247, 256, 274, 285, 348, 350, 367, 390, 442, 467, 489, 515, 535, 579, 653, 687, 694, 706, 736, 772, 787, 820, 825, 853, 930, 948, 966, 969, 975, 981, 996, 1017, 1022, 1038, 1061, 1087, 1110, 1170, 1182, 1185, 1187, 1215, 1221, 1227, 1244, 1256, 1266, 1294, 1299, 1313, 1326, 1349, 1352, 1359, 1376, 1384, 1392, 1435, 1463, 1463, 1468, 1475, 1495, 1503, 1507, 1520, 1521, 1687, 1791, 3030, 3030, 3060, 3070, 3074, 3081, 3083, 3098, 3134, 3148, 3158, 3166, 3170, 3175, 3184, 3186, 3265
Zero-point energy: 748.0 kJ/mol
Entropy at 298.15 K (vibrations below 60 cm^-1 counted as 60): 555.5 J/(mol K)
Rotational constants (GHz): 0.518, 0.386, 0.342